# Acidities (computed, gas phase, 298.15 K, from a machine-learned potential, ±2 kJ/mol)

## CCCC(=O)N(C)Cc1ccc(N)cc1

ion formed: atom | deprotonation enthalpy (kJ/mol)
CCCC(=O)N(C)Cc1ccc([NH-])cc1: N | 1509
CC[CH-]C(=O)N(C)Cc1ccc(N)cc1: C | 1555

## CCc1ccnc(S)n1

CCc1ccnc([S-])n1: S | 1424

## C=CC=CC(C=O)S(C)(=O)=O

C=CC=C[C-](C=O)S(C)(=O)=O: C | 1350
C=CC=CC(C=O)S([CH2-])(=O)=O: C | 1484

## NCC(=O)NCCc1ccccc1

NCC(=O)[N-]CCc1ccccc1: N | 1486
N[CH-]C(=O)NCCc1ccccc1: C | 1563

## C=Cc1cc(-c2ccccc2)n[nH]1

C=Cc1cc(-c2ccccc2)n[n-]1: N | 1433

## CCNC(C(=O)O)c1ccc(C#N)cc1

CCNC(C(=O)[O-])c1ccc(C#N)cc1: O | 1367
CCN[C-](C(=O)O)c1ccc(C#N)cc1: C | 1405

## CC(=O)Oc1cc(C(C)=O)ccn1

[CH2-]C(=O)c1ccnc(OC(C)=O)c1: C | 1471
[CH2-]C(=O)Oc1cc(C(C)=O)ccn1: C | 1480

## COc1ccc(C(O)C=CCC#N)cc1

COc1ccc(C(O)C=C[CH-]C#N)cc1: C | 1453
COc1ccc(C([O-])C=CCC#N)cc1: O | 1506

## COC(=O)CCc1cccc(S(C)(=O)=O)c1

COC(=O)[CH-]Cc1cccc(S(C)(=O)=O)c1: C | 1494
[CH2-]S(=O)(=O)c1cccc(CCC(=O)OC)c1: C | 1517

## CCCCCCCC#N

CCCCCC[CH-]C#N: C | 1565